**Computed bond lengths and angles of O=[N+]([O-])[C@@H]1CC[C@H](Cl)[C@@H]1CCO (isolated molecules, atoms numbered as in the SMILES, hydrogens last)**

{"bond": "O1=N2", "length_angstrom": 1.219}
{"bond": "N2-O3", "length_angstrom": 1.224}
{"bond": "N2-C4", "length_angstrom": 1.507}
{"bond": "C4-C5", "length_angstrom": 1.529}
{"bond": "C5-C6", "length_angstrom": 1.529}
{"bond": "C6-C7", "length_angstrom": 1.520}
{"bond": "C7-Cl8", "length_angstrom": 1.798}
{"bond": "C7-C9", "length_angstrom": 1.531}
{"bond": "C9-C10", "length_angstrom": 1.521}
{"bond": "C10-C11", "length_angstrom": 1.513}
{"bond": "C11-O12", "length_angstrom": 1.425}
{"bond": "C9-C4", "length_angstrom": 1.554}

{"angle": "O1-N2-O3", "value_degrees": 124.9}
{"angle": "O1-N2-C4", "value_degrees": 119.2}
{"angle": "O3-N2-C4", "value_degrees": 115.9}
{"angle": "N2-C4-C5", "value_degrees": 112.5}
{"angle": "N2-C4-C9", "value_degrees": 110.9}
{"angle": "C5-C4-C9", "value_degrees": 106.6}
{"angle": "C4-C5-C6", "value_degrees": 104.4}
{"angle": "C5-C6-C7", "value_degrees": 103.5}
{"angle": "C6-C7-Cl8", "value_degrees": 109.7}
{"angle": "C6-C7-C9", "value_degrees": 103.3}
{"angle": "Cl8-C7-C9", "value_degrees": 112.4}
{"angle": "C7-C9-C10", "value_degrees": 117.1}
{"angle": "C7-C9-C4", "value_degrees": 104.9}
{"angle": "C10-C9-C4", "value_degrees": 116.3}